Calculated effects of one substituent (isolated molecules, 298.15 K, from a machine-learned potential, ±2 kJ/mol)

Bond dissociation enthalpy

substituent: molecule; product; bond dissociation enthalpy (kJ/mol)
4-pyridyl: O=CC(COC(F)(F)F)c1ccncc1; [CH]=O + FC(F)(F)OC[CH]c1ccncc1; 300
cyano: N#CC(C=O)COC(F)(F)F; N#C[CH]COC(F)(F)F + [CH]=O; 304
cyclobutyl: O=CC(COC(F)(F)F)C1CCC1; [CH]=O + FC(F)(F)OC[CH]C1CCC1; 339
2-hydroxyethyl: O=CC(CCO)COC(F)(F)F; [CH]=O + OCC[CH]COC(F)(F)F; 340
aminomethyl: NCC(C=O)COC(F)(F)F; NC[CH]COC(F)(F)F + [CH]=O; 349
cyanomethyl: N#CCC(C=O)COC(F)(F)F; N#CC[CH]COC(F)(F)F + [CH]=O; 349
H: O=CCCOC(F)(F)F; [CH]=O + [CH2]COC(F)(F)F; 351

substituent: molecule; product; bond dissociation enthalpy (kJ/mol)
chloro: CN(C)C(C)(C)CCl; C[C](CCl)N(C)C + [CH3]; 314
tert-butyl: CN(C)C(C)(C)CC(C)(C)C; C[C](CC(C)(C)C)N(C)C + [CH3]; 318
methylsulfonyl: CN(C)C(C)(C)CS(C)(=O)=O; C[C](CS(C)(=O)=O)N(C)C + [CH3]; 320
trifluoromethyl: CN(C)C(C)(C)CC(F)(F)F; C[C](CC(F)(F)F)N(C)C + [CH3]; 325
fluoro: CN(C)C(C)(C)CF; C[C](CF)N(C)C + [CH3]; 328
isopropyl: CC(C)CC(C)(C)N(C)C; C[C](CC(C)C)N(C)C + [CH3]; 328
mercapto: CN(C)C(C)(C)CS; C[C](CS)N(C)C + [CH3]; 328
acetoxy: CC(=O)OCC(C)(C)N(C)C; C[C](COC(C)=O)N(C)C + [CH3]; 331
formyl: CN(C)C(C)(C)CC=O; C[C](CC=O)N(C)C + [CH3]; 333
methoxy: COCC(C)(C)N(C)C; COC[C](C)N(C)C + [CH3]; 333
methoxycarbonyl: COC(=O)CC(C)(C)N(C)C; COC(=O)C[C](C)N(C)C + [CH3]; 333
ethyl: CCCC(C)(C)N(C)C; CCC[C](C)N(C)C + [CH3]; 335
methyl: CCC(C)(C)N(C)C; CC[C](C)N(C)C + [CH3]; 336
cyclopropyl: CN(C)C(C)(C)CC1CC1; C[C](CC1CC1)N(C)C + [CH3]; 336
H: CN(C)C(C)(C)C; C[C](C)N(C)C + [CH3]; 336
carbamoyl: CN(C)C(C)(C)CC(N)=O; C[C](CC(N)=O)N(C)C + [CH3]; 337
ethynyl: C#CCC(C)(C)N(C)C; C#CC[C](C)N(C)C + [CH3]; 339
acetamido: CC(=O)NCC(C)(C)N(C)C; C[C](CNC(C)=O)N(C)C + [CH3]; 344
hydroxy: CN(C)C(C)(C)CO; C[C](CO)N(C)C + [CH3]; 346
carboxy: CN(C)C(C)(C)CC(=O)O; C[C](CC(=O)O)N(C)C + [CH3]; 347

Deprotonation enthalpy

substituent: molecule; product; deprotonation enthalpy (kJ/mol)
carbamoyl: CC(=O)CC(N)C(=O)NCC(N)=O; CC(=O)C[C-](N)C(=O)NCC(N)=O; 1486
carboxy: CC(=O)CC(N)C(=O)NCC(=O)O; CC(=O)C[C-](N)C(=O)NCC(=O)O; 1504
chloromethyl: CC(=O)CC(N)C(=O)NCCCl; CC(=O)C[C-](N)C(=O)NCCCl; 1515
methoxymethyl: COCCNC(=O)C(N)CC(C)=O; COCCNC(=O)[C-](N)CC(C)=O; 1528
aminomethyl: CC(=O)CC(N)C(=O)NCCN; CC(=O)C[C-](N)C(=O)NCCN; 1528
fluoromethyl: CC(=O)CC(N)C(=O)NCCF; CC(=O)C[C-](N)C(=O)NCCF; 1529
ethyl: CCCNC(=O)C(N)CC(C)=O; CCCNC(=O)[C-](N)CC(C)=O; 1539
H: CNC(=O)C(N)CC(C)=O; CNC(=O)[C-](N)CC(C)=O; 1549